# Enthalpies of isomers, calculated (gas phase, 298.15 K, ±1.1 kJ/mol)

## C8H16BNO3

{"isomer": "C[C@]1(B(O)O)OCC[C@@H]2CCN[C@H]21", "enthalpy_above_the_lowest_of_these_kj_per_mol": 27}
{"isomer": "C[C@]1(B(O)O)OCC[C@H]2CCN[C@@H]21", "enthalpy_above_the_lowest_of_these_kj_per_mol": 9}
{"isomer": "C[C@]1(B(O)O)OCC[C@@H]2CCN[C@@H]21", "enthalpy_above_the_lowest_of_these_kj_per_mol": 6}
{"isomer": "C[C@]1(B(O)O)OCC[C@H]2CCN[C@H]21", "enthalpy_above_the_lowest_of_these_kj_per_mol": 0}

## C13H14N4O2S2

{"isomer": "O=C(Oc1cccnc1)[C@H]1CSC[C@H]1CSc1cn[nH]n1", "enthalpy_above_the_lowest_of_these_kj_per_mol": 1}
{"isomer": "O=C(Oc1cccnc1)[C@H]1CSC[C@@H]1CSc1cn[nH]n1", "enthalpy_above_the_lowest_of_these_kj_per_mol": 0}